Calculated electron affinities of radicals (gas phase, 298.15 K, from a machine-learned potential, ±0.02 eV)

radical,anion,electron affinity (eV)
[CH2]C(=O)NCN(C=O)Cc1ccccc1,[CH2-]C(=O)NCN(C=O)Cc1ccccc1,2.034
CC(C)(C)CN(C=O)C[CH]C#N,CC(C)(C)CN(C=O)C[CH-]C#N,2.160
[CH2]C(=O)OCN(C)C=O,[CH2-]C(=O)OCN(C)C=O,2.310
CC(C)(C)CN(C=O)C[CH]C(=O)O,CC(C)(C)CN(C=O)C[CH-]C(=O)O,2.445
CC(=O)OCN(C=O)CC[O],CC(=O)OCN(C=O)CC[O-],2.496
[CH2]C(=O)OCN(C=O)Cc1ccncc1,[CH2-]C(=O)OCN(C=O)Cc1ccncc1,2.528
[CH2]C(=O)OCN(C=O)CCO,[CH2-]C(=O)OCN(C=O)CCO,2.560
CC(=O)[N]CN(C=O)Cc1ccccc1,CC(=O)[N-]CN(C=O)Cc1ccccc1,3.229
CC(C)(C)CN(C=O)CCC([O])=O,CC(C)(C)CN(C=O)CCC(=O)[O-],3.807